Bond dissociation enthalpies, calculated (isolated molecules, 298.15 K, ±0.5 kcal/mol)

COC1C(=O)NC(=O)C1c1ccc(N)cc1

| bond | radicals formed | bond dissociation enthalpy (kcal/mol) |
| --- | --- | --- |
| C-H | COC1C(=O)NC(=O)C1c1c[c]c(N)cc1 + [H] | 113.3 |
| N-H | COC1C(=O)[N]C(=O)C1c1ccc(N)cc1 + [H] | 112.9 |
| C-H | COC1C(=O)NC(=O)C1c1[c]cc(N)cc1 + [H] | 112.3 |
| C-N | COC1C(=O)NC(=O)C1c1cc[c]cc1 + [NH2] | 104.6 |
| C-C | COC1[CH]C(=O)NC1=O + Nc1cc[c]cc1 | 100.1 |
| C-H | [CH2]OC1C(=O)NC(=O)C1c1ccc(N)cc1 + [H] | 97.7 |
| N-H | COC1C(=O)NC(=O)C1c1ccc([NH])cc1 + [H] | 91.2 |
| C-O | [CH3] + Nc1ccc(C2C(=O)NC(=O)C2[O])cc1 | 85.7 |
| C-H | CO[C]1C(=O)NC(=O)C1c1ccc(N)cc1 + [H] | 85.5 |
| C-H | COC1[C](c2ccc(N)cc2)C(=O)NC1=O + [H] | 79.7 |
| C-O | C[O] + Nc1ccc(C2[CH]C(=O)NC2=O)cc1 | 78.8 |

CC(C)(C)c1cccc(C(=O)OCS(C)(=O)=O)c1

| bond | radicals formed | bond dissociation enthalpy (kcal/mol) |
| --- | --- | --- |
| C-H | CC(C)(C)c1cc[c]c(C(=O)OCS(C)(=O)=O)c1 + [H] | 114.6 |
| C-H | CC(C)(C)c1c[c]cc(C(=O)OCS(C)(=O)=O)c1 + [H] | 112.9 |
| C-H | CC(C)(C)c1[c]c(C(=O)OCS(C)(=O)=O)ccc1 + [H] | 112.6 |
| C-H | CC(C)(C)c1[c]ccc(C(=O)OCS(C)(=O)=O)c1 + [H] | 111.6 |
| C-C | CC(C)(C)c1c[c]ccc1 + CS(=O)(=O)CO[C]=O | 110.0 |
| C-H | [CH2]S(=O)(=O)COC(=O)c1cccc(C(C)(C)C)c1 + [H] | 104.5 |
| C-H | [CH2]C(C)(C)c1cccc(C(=O)OCS(C)(=O)=O)c1 + [H] | 102.1 |
| C-O | CC(C)(C)c1cccc([C]=O)c1 + CS(=O)(=O)C[O] | 100.6 |
| C-C | C[C](C)C + CS(=O)(=O)COC(=O)c1c[c]ccc1 | 99.5 |
| C-H | CC(C)(C)c1cccc(C(=O)O[CH]S(C)(=O)=O)c1 + [H] | 98.9 |
| C-O | CC(C)(C)c1cccc(C([O])=O)c1 + [CH2]S(C)(=O)=O | 87.8 |
| C-C | [CH3] + C[C](C)c1cccc(C(=O)OCS(C)(=O)=O)c1 | 76.2 |
| C-S | CC(C)(C)c1cccc(C(=O)OC[S](=O)=O)c1 + [CH3] | 72.0 |
| C-S | [CH2]OC(=O)c1cccc(C(C)(C)C)c1 + C[S](=O)=O | 67.3 |

COC(=O)C(C[SiH3])CC=O

| bond | radicals formed | bond dissociation enthalpy (kcal/mol) |
| --- | --- | --- |
| C-O | C[O] + O=[C]C(C[SiH3])CC=O | 101.8 |
| C-H | [CH2]OC(=O)C(C[SiH3])CC=O + [H] | 100.1 |
| C-H | COC(=O)C([CH][SiH3])CC=O + [H] | 97.8 |
| Si-H | COC(=O)C(C[SiH2])CC=O + [H] | 92.9 |
| C-H | COC(=O)C([CH]C=O)C[SiH3] + [H] | 92.1 |
| C-C | CO[C]=O + O=CC[CH]C[SiH3] | 91.0 |
| C-H | COC(=O)C(C[SiH3])C[C]=O + [H] | 89.9 |
| C-O | [CH3] + [O]C(=O)C(C[SiH3])CC=O | 89.3 |
| C-H | COC(=O)[C](C[SiH3])CC=O + [H] | 89.3 |
| C-Si | [CH2]C(CC=O)C(=O)OC + [SiH3] | 86.1 |
| C-C | [CH2]C(C[SiH3])C(=O)OC + [CH]=O | 85.3 |
| C-C | COC(=O)[CH]CC=O + [CH2][SiH3] | 81.1 |
| C-C | COC(=O)[CH]C[SiH3] + [CH2]C=O | 73.7 |

O=[N+]([O-])c1ncns1

| bond | radicals formed | bond dissociation enthalpy (kcal/mol) |
| --- | --- | --- |
| C-H | O=[N+]([O-])c1n[c]ns1 + [H] | 115.0 |
| C-N | O=[N+][O-] + [c]1ncns1 | 63.6 |

BrCC(Br)c1cccs1

| bond | radicals formed | bond dissociation enthalpy (kcal/mol) |
| --- | --- | --- |
| C-H | BrCC(Br)c1cc[c]s1 + [H] | 117.8 |
| C-H | BrCC(Br)c1[c]ccs1 + [H] | 116.0 |
| C-H | BrCC(Br)c1c[c]cs1 + [H] | 115.9 |
| C-C | Br[CH]CBr + [c]1cccs1 | 104.5 |
| C-H | Br[CH]C(Br)c1cccs1 + [H] | 97.8 |
| C-H | BrC[C](Br)c1cccs1 + [H] | 83.8 |
| C-C | [CH2]Br + Br[CH]c1cccs1 | 75.4 |
| C-Br | [Br] + [CH2]C(Br)c1cccs1 | 68.5 |
| C-Br | BrC[CH]c1cccs1 + [Br] | 53.8 |

F[SiH2]OCc1ccco1

| bond | radicals formed | bond dissociation enthalpy (kcal/mol) |
| --- | --- | --- |
| F-Si | [F] + [SiH2]OCc1ccco1 | 160.7 |
| O-Si | F[SiH2] + [O]Cc1ccco1 | 123.1 |
| C-H | F[SiH2]OCc1[c]cco1 + [H] | 120.3 |
| C-H | F[SiH2]OCc1c[c]co1 + [H] | 120.2 |
| C-H | F[SiH2]OCc1cc[c]o1 + [H] | 119.9 |
| C-C | [CH2]O[SiH2]F + [c]1ccco1 | 109.4 |
| Si-H | F[SiH]OCc1ccco1 + [H] | 96.0 |
| C-H | F[SiH2]O[CH]c1ccco1 + [H] | 84.6 |
| C-O | [O][SiH2]F + [CH2]c1ccco1 | 80.7 |